Calculated electron affinities of radicals (gas phase, 298.15 K, machine-learned potential, ±2 kJ/mol)

| radical | anion | electron affinity (kJ/mol) |
| --- | --- | --- |
| CC(C)(C)[C](N)C(=O)NCCO | CC(C)(C)[C-](N)C(=O)NCCO | 139.1 |
| CC(C)(C)C(N)C(=O)NCC[O] | CC(C)(C)C(N)C(=O)NCC[O-] | 251.0 |
| CC(C)(C)C(N)C(=O)[N]CCO | CC(C)(C)C(N)C(=O)[N-]CCO | 321.0 |